## Calculated proton affinities (gas phase, 298.15 K, machine-learned potential, ±0.5 kcal/mol)

### CC(C)(C)C(O)C(O)C=O

{"ion_formed": "CC(C)(C)C(O)C([OH2+])C=O", "atom": "O", "proton_affinity_kcal_per_mol": 196.5}
{"ion_formed": "CC(C)(C)C([OH2+])C(O)C=O", "atom": "O", "proton_affinity_kcal_per_mol": 196.0}
{"ion_formed": "CC(C)(C)C(O)C(O)C=[OH+]", "atom": "O", "proton_affinity_kcal_per_mol": 195.8}

### COC(O)C(O)C=O

{"ion_formed": "C[OH+]C(O)C(O)C=O", "atom": "O", "proton_affinity_kcal_per_mol": 195.8}
{"ion_formed": "COC(O)C(O)C=[OH+]", "atom": "O", "proton_affinity_kcal_per_mol": 192.8}
{"ion_formed": "COC(O)C([OH2+])C=O", "atom": "O", "proton_affinity_kcal_per_mol": 192.0}

### COc1ccc(C(O)C(O)C=O)cc1

{"ion_formed": "COc1ccc(C(O)C(O)C=[OH+])cc1", "atom": "O", "proton_affinity_kcal_per_mol": 199.6}
{"ion_formed": "COc1ccc(C([OH2+])C(O)C=O)cc1", "atom": "O", "proton_affinity_kcal_per_mol": 197.9}
{"ion_formed": "COc1ccc(C(O)C([OH2+])C=O)cc1", "atom": "O", "proton_affinity_kcal_per_mol": 197.3}
{"ion_formed": "C[OH+]c1ccc(C(O)C(O)C=O)cc1", "atom": "O", "proton_affinity_kcal_per_mol": 186.5}

### CP(C)C(O)C(O)C=O

{"ion_formed": "C[PH+](C)C(O)C(O)C=O", "atom": "P", "proton_affinity_kcal_per_mol": 223.8}
{"ion_formed": "CP(C)C(O)C(O)C=[OH+]", "atom": "O", "proton_affinity_kcal_per_mol": 195.9}
{"ion_formed": "CP(C)C([OH2+])C(O)C=O", "atom": "O", "proton_affinity_kcal_per_mol": 194.4}
{"ion_formed": "CP(C)C(O)C([OH2+])C=O", "atom": "O", "proton_affinity_kcal_per_mol": 193.1}